Computed conformers (gas phase, atoms numbered as in the SMILES, hydrogens last, from a machine-learned potential, ±0.1 kcal/mol)

C#CCC[C@H]([SiH3])C(=O)O:

conformer	shape	ΔE (kcal/mol)
1	C2-C3-C4-C5 60°; C3-C4-C5-Si6 -171°; C4-C5-C7-O8 21°; C5-C7-O9-H19 -178°	0.00
2	C2-C3-C4-C5 178°; C3-C4-C5-Si6 -171°; C4-C5-C7-O8 26°; C5-C7-O9-H19 -178°	0.95
3	C2-C3-C4-C5 178°; C3-C4-C5-Si6 -175°; C4-C5-C7-O8 -143°; C5-C7-O9-H19 178°	1.88
4	C2-C3-C4-C5 -57°; C3-C4-C5-Si6 -61°; C4-C5-C7-O8 -140°; C5-C7-O9-H19 178°	2.43
5	C2-C3-C4-C5 -62°; C3-C4-C5-Si6 -160°; C4-C5-C7-O8 -140°; C5-C7-O9-H19 179°	2.83

C=C(C)[C@H](CB(O)O)C(=O)O:

conformer	shape	ΔE (kcal/mol)
1	C1-C2-C4-C5 -115°; C2-C4-C5-B6 168°; C4-C5-B6-O7 -114°; C5-B6-O7-H20 -179°; C5-B6-O8-H21 -1°; hydrogen bond O8-H···O10 1.93 Å	0.00
2	C1-C2-C4-C5 -110°; C2-C4-C5-B6 177°; C4-C5-B6-O7 -34°; C5-B6-O7-H20 -180°; C5-B6-O8-H21 -7°	1.47
3	C1-C2-C4-C5 -127°; C2-C4-C5-B6 59°; C4-C5-B6-O7 -15°; C5-B6-O7-H20 -2°; C5-B6-O8-H21 178°	1.58

C=C(C)[C@H](CC(C)C)C(=O)O:

conformer	shape	ΔE (kcal/mol)
1	C1-C2-C4-C5 -128°; C2-C4-C5-C6 176°; C4-C5-C6-C7 -61°; C2-C4-C9-O10 80°; C4-C9-O11-H27 178°	0.00
2	C1-C2-C4-C5 -126°; C2-C4-C5-C6 57°; C4-C5-C6-C7 -175°; C2-C4-C9-O10 21°; C4-C9-O11-H27 -178°	0.24
3	C1-C2-C4-C5 0°; C2-C4-C5-C6 -178°; C4-C5-C6-C7 -58°; C2-C4-C9-O10 -116°; C4-C9-O11-H27 179°	0.73
4	C1-C2-C4-C5 -134°; C2-C4-C5-C6 178°; C4-C5-C6-C7 -58°; C2-C4-C9-O10 -111°; C4-C9-O11-H27 -180°	0.94
5	C1-C2-C4-C5 31°; C2-C4-C5-C6 157°; C4-C5-C6-C7 -178°; C2-C4-C9-O10 91°; C4-C9-O11-H27 177°	1.51